Geometry and vibrations, calculated (isolated molecules, Å, at the energy minimum)

C(=N/[C@@]12CCCCCC[C@H]1CCCC2)/c1ccnnn1, C16H24N4:

Frequencies (harmonic, cm-1): 25, 51, 69, 101, 110, 118, 142, 147, 203, 223, 244, 279, 297, 307, 318, 331, 350, 366, 377, 429, 441, 458, 473, 485, 532, 548, 574, 633, 679, 690, 724, 754, 780, 798, 812, 813, 842, 851, 870, 875, 884, 905, 925, 943, 955, 964, 968, 980, 1001, 1007, 1014, 1036, 1056, 1063, 1071, 1098, 1106, 1111, 1142, 1148, 1155, 1157, 1165, 1180, 1187, 1201, 1239, 1252, 1262, 1271, 1301, 1304, 1308, 1313, 1320, 1339, 1357, 1363, 1372, 1375, 1385, 1392, 1393, 1395, 1402, 1405, 1414, 1415, 1427, 1483, 1484, 1485, 1490, 1493, 1497, 1499, 1505, 1517, 1532, 1564, 1603, 1704, 3004, 3011, 3012, 3015, 3016, 3026, 3032, 3036, 3038, 3041, 3048, 3050, 3054, 3060, 3069, 3074, 3076, 3084, 3085, 3094, 3099, 3108, 3195, 3212
Zero-point energy: 242.9 kcal/mol
Entropy at 298.15 K (vibrations below 60 cm^-1 counted as 60): 553.1 J/(mol K)
Rotational constants (GHz): 0.517, 0.273, 0.206

44
C16H24N4
C -1.74 -2.57 0.77
N -0.05 1.55 -0.22
H -0.76 1.11 -4.42
H -3.19 0.21 -0.75
H 0.76 2.06 -2.72
C 1.86 1.79 2.77
H -0.68 0.05 1.88
H 1.41 -0.85 -2.08
C 3.06 1.47 3.37
C -0.91 -2.11 1.97
N 4.13 1.35 1.35
H -3.35 -2.12 -0.53
C 1.87 1.83 1.38
C 0.65 2.20 0.61
H -0.24 -2.92 2.24
H -1.57 -1.95 2.82
H 0.74 -1.78 -0.01
H -2.47 0.13 -2.91
H -2.09 0.41 0.56
C 0.18 0.17 -0.66
H -3.54 -1.44 1.07
H -2.23 -3.51 1.05
H 0.96 1.97 3.34
C 1.25 0.19 -1.77
H 2.19 0.55 -1.35
H 1.75 -0.53 0.62
C -2.81 -1.61 0.27
C 0.86 1.01 -2.99
H 0.30 3.21 0.83
H -1.02 -1.34 -1.59
C -2.34 -0.26 -0.26
H 1.66 0.95 -3.74
H 3.16 1.38 4.44
H -1.07 -2.83 -0.05
H -1.72 1.55 -2.19
N 4.17 1.25 2.66
N 3.01 1.64 0.70
C 0.70 -0.79 0.44
H -0.32 -0.52 -3.94
C -0.45 0.51 -3.57
H 0.66 -0.81 2.59
C -1.53 0.52 -2.50
C -0.06 -0.84 1.77
C -1.17 -0.30 -1.26

C(=N\[C@@]12CCCCCC[C@@H]1CCCC2)/c1ccnnn1, C16H24N4:

Frequencies (harmonic, cm-1): 30, 38, 62, 89, 100, 143, 165, 178, 181, 192, 223, 253, 287, 318, 324, 338, 345, 372, 402, 413, 422, 459, 492, 499, 528, 560, 575, 614, 645, 682, 722, 751, 776, 804, 808, 829, 849, 867, 873, 880, 887, 909, 933, 952, 965, 980, 995, 1005, 1012, 1016, 1018, 1032, 1044, 1061, 1082, 1086, 1100, 1119, 1125, 1140, 1152, 1162, 1179, 1190, 1203, 1210, 1232, 1261, 1268, 1283, 1293, 1300, 1323, 1329, 1332, 1342, 1349, 1361, 1365, 1375, 1380, 1387, 1390, 1394, 1403, 1403, 1413, 1420, 1435, 1481, 1486, 1491, 1492, 1497, 1498, 1504, 1511, 1521, 1524, 1577, 1613, 1688, 2987, 3019, 3021, 3021, 3023, 3026, 3032, 3033, 3035, 3040, 3047, 3060, 3065, 3067, 3070, 3075, 3076, 3076, 3085, 3085, 3093, 3102, 3199, 3223
Zero-point energy: 243.2 kcal/mol
Entropy at 298.15 K (vibrations below 60 cm^-1 counted as 60): 555.6 J/(mol K)
Rotational constants (GHz): 0.578, 0.203, 0.181

44
C16H24N4
H 2.54 -0.54 -1.04
H 0.99 -1.85 2.93
H 0.81 2.51 1.71
H -3.53 0.35 0.84
C 0.12 1.86 1.17
H -0.90 3.62 0.45
H -3.22 2.58 0.42
N -0.11 -4.43 1.09
H 0.96 -3.77 4.62
H 2.58 0.22 -3.39
H -0.97 0.81 -1.93
N 0.28 -5.13 3.25
C 1.07 2.38 -1.14
C 0.89 1.33 -0.05
C -1.15 2.69 0.95
C -2.50 0.54 0.55
C 1.60 -0.46 -1.60
H -1.89 0.27 1.41
H 1.37 3.32 -0.69
H 0.87 0.60 -3.34
H 3.09 1.91 -1.69
H 1.90 1.13 0.34
C 0.27 -3.19 1.41
C 2.10 1.94 -2.17
H -1.50 2.97 1.95
C 0.69 -2.85 2.69
N 0.54 -1.00 0.51
C -2.31 2.02 0.20
H 2.17 2.67 -2.98
H -0.08 1.02 1.84
H -2.15 2.12 -0.87
H -0.78 -0.90 -2.14
H 1.38 -1.44 -2.01
C 1.78 0.56 -2.73
C -2.16 -0.40 -0.61
H -2.18 -1.43 -0.25
H -2.96 -0.33 -1.35
H -0.14 -2.61 -0.65
C -0.86 -0.12 -1.37
C 0.67 -3.89 3.59
C 0.21 -2.21 0.30
H 0.11 2.58 -1.64
N -0.10 -5.38 2.02
C 0.48 -0.06 -0.62

C(=N/[C@@]12CCCN[C@@H]1CCC2)/c1cnc2ccccc2n1, C17H20N4:

Frequencies (harmonic, cm-1): 12, 42, 57, 74, 110, 134, 165, 184, 203, 216, 236, 292, 324, 346, 374, 411, 415, 426, 466, 475, 487, 494, 539, 555, 570, 603, 609, 656, 679, 693, 738, 768, 775, 779, 808, 815, 832, 852, 882, 890, 897, 906, 919, 929, 938, 960, 973, 984, 986, 1004, 1006, 1016, 1031, 1048, 1064, 1074, 1120, 1130, 1146, 1150, 1166, 1178, 1194, 1205, 1215, 1234, 1246, 1265, 1277, 1282, 1292, 1304, 1317, 1324, 1343, 1351, 1364, 1367, 1378, 1382, 1406, 1411, 1443, 1460, 1473, 1480, 1489, 1494, 1496, 1504, 1510, 1513, 1532, 1594, 1614, 1658, 1682, 2930, 2975, 3022, 3041, 3053, 3067, 3068, 3080, 3086, 3090, 3097, 3117, 3129, 3152, 3163, 3188, 3198, 3208, 3214, 3529
Zero-point energy: 218.9 kcal/mol
Entropy at 298.15 K (vibrations below 60 cm^-1 counted as 60): 543.2 J/(mol K)
Rotational constants (GHz): 0.676, 0.181, 0.162

41
C17H20N4
H 1.23 0.90 0.40
H 0.69 2.25 1.39
C 2.18 -1.40 -2.32
C -1.41 1.53 -0.88
N -1.50 1.50 0.39
C 0.75 0.90 3.81
N -0.37 0.44 -4.27
C -0.98 1.00 -3.25
H 2.49 1.12 2.56
H 1.28 0.48 4.67
C -0.60 0.80 -1.89
C -1.38 0.85 2.68
C 2.47 -1.81 -4.69
C -0.71 0.66 1.30
N 0.42 0.03 -1.58
C -0.94 -0.85 1.04
C -2.21 -1.23 1.82
H -3.37 0.61 1.94
C 0.73 1.16 1.33
H -1.04 0.30 4.59
C 1.40 -1.00 -4.99
C 2.86 -2.01 -3.34
H -3.13 -0.16 3.51
H 1.68 -0.44 2.43
H 3.02 -2.30 -5.48
C 1.52 0.64 2.53
H -2.10 2.23 -1.36
H -1.03 -1.05 -0.03
H -1.82 1.64 -3.48
C 0.69 -0.37 -3.95
H -2.99 -1.61 1.16
H 3.71 -2.65 -3.12
C -2.66 0.04 2.55
H 2.46 -1.54 -1.28
C 1.08 -0.56 -2.61
H -1.56 1.92 2.84
H 1.09 -0.83 -6.01
H 0.67 1.99 3.97
H -1.99 -2.02 2.54
H -0.08 -1.41 1.40
N -0.55 0.26 3.71

C(=N/[C@@]12CCCN[C@H]1CCC2)/c1nn[nH]n1, C10H16N6:

Frequencies (harmonic, cm-1): 30, 65, 90, 105, 137, 164, 194, 216, 252, 301, 332, 344, 428, 434, 483, 520, 546, 605, 614, 629, 658, 708, 736, 759, 768, 820, 828, 848, 870, 900, 906, 923, 941, 969, 994, 1032, 1033, 1034, 1065, 1073, 1098, 1120, 1123, 1129, 1171, 1176, 1207, 1222, 1234, 1242, 1254, 1260, 1282, 1297, 1323, 1332, 1337, 1341, 1355, 1361, 1381, 1383, 1402, 1429, 1458, 1483, 1488, 1492, 1494, 1503, 1503, 1511, 1518, 1704, 2998, 3021, 3028, 3032, 3054, 3060, 3068, 3076, 3089, 3101, 3108, 3119, 3122, 3146, 3488, 3654
Zero-point energy: 171.7 kcal/mol
Entropy at 298.15 K (vibrations below 60 cm^-1 counted as 60): 477.9 J/(mol K)
Rotational constants (GHz): 1.032, 0.366, 0.321

32
C10H16N6
H 1.88 -0.98 0.58
H -0.29 1.28 3.47
C 0.14 0.33 0.27
C -1.81 2.41 -0.31
C 0.18 1.04 -1.09
H 1.63 -4.39 -3.21
H -1.03 -0.14 2.74
C -1.22 1.57 -1.44
C -0.44 1.32 1.30
N 1.40 -3.60 -2.63
N -0.80 -0.81 0.24
H 1.10 -1.11 2.83
H -2.38 0.95 0.99
H -2.84 2.69 -0.54
H -1.42 -2.63 -0.34
C 1.46 -0.05 0.95
H 1.90 0.43 3.03
C -0.24 0.60 2.62
H 0.87 1.88 -0.99
H -1.17 2.16 -2.35
H 2.18 0.73 0.73
H 0.56 0.39 -1.87
H -1.88 0.72 -1.64
H -1.24 3.34 -0.22
N -1.78 1.77 1.01
N 1.60 -1.74 -1.69
N 2.20 -2.55 -2.52
N 0.29 -3.53 -1.92
C 1.13 -0.09 2.46
C 0.44 -2.34 -1.33
C -0.63 -1.88 -0.42
H 0.21 2.20 1.27

C(=N\[C@@]12CCCN[C@@H]1CCC2)/c1nn[nH]n1, C10H16N6:

Frequencies (harmonic, cm-1): 31, 60, 66, 100, 124, 171, 188, 218, 240, 287, 334, 351, 390, 418, 488, 500, 516, 602, 617, 622, 648, 717, 737, 766, 787, 802, 832, 862, 883, 890, 929, 936, 957, 980, 1017, 1037, 1041, 1056, 1062, 1064, 1069, 1091, 1127, 1156, 1174, 1190, 1198, 1213, 1240, 1249, 1264, 1269, 1282, 1303, 1307, 1318, 1330, 1339, 1356, 1369, 1386, 1389, 1394, 1418, 1480, 1484, 1489, 1494, 1495, 1508, 1511, 1525, 1544, 1711, 3026, 3028, 3032, 3038, 3040, 3062, 3070, 3076, 3083, 3086, 3087, 3097, 3104, 3125, 3519, 3655
Zero-point energy: 171.7 kcal/mol
Entropy at 298.15 K (vibrations below 60 cm^-1 counted as 60): 485.2 J/(mol K)
Rotational constants (GHz): 1.115, 0.288, 0.258

32
C10H16N6
C -1.90 1.07 -1.83
H 0.08 1.05 -2.28
H -2.82 1.93 -0.08
H -2.21 -1.67 -1.79
H -2.04 1.93 -2.48
N 4.10 2.66 1.67
H -0.76 -3.70 -0.27
N 4.42 1.89 2.70
H 1.52 -0.60 2.01
H -0.84 -2.60 -2.37
C 1.60 0.26 1.34
H -1.50 0.56 1.57
C -1.57 0.28 0.51
H -1.09 2.24 -0.22
C -1.18 -1.97 -1.55
N 0.82 0.49 0.37
N 3.05 2.26 0.98
C -1.12 -2.68 -0.18
C -0.19 -1.84 0.70
C 2.72 1.16 1.65
C -0.27 -0.43 0.10
H 0.84 -2.20 0.61
C -0.29 -0.72 -1.42
H -2.40 -0.44 0.43
N -0.68 0.38 -2.27
H 0.73 -0.99 -1.70
H -0.46 -1.87 1.76
H -2.75 0.41 -2.00
C -1.86 1.49 -0.36
H -2.11 -2.74 0.26
N 3.54 0.92 2.70
H 4.62 3.49 1.44

C(=N/[C@@]12CCNC[C@@H]1CCCCN2)/c1cscn1, C13H20N4S:

Frequencies (harmonic, cm-1): 5, 34, 97, 102, 129, 136, 166, 188, 238, 248, 269, 298, 323, 357, 389, 393, 416, 441, 488, 499, 532, 540, 561, 605, 637, 665, 681, 711, 733, 755, 801, 808, 826, 834, 844, 850, 860, 871, 898, 903, 920, 939, 952, 956, 966, 993, 1003, 1040, 1062, 1097, 1111, 1126, 1147, 1155, 1164, 1187, 1210, 1214, 1245, 1248, 1262, 1276, 1296, 1315, 1335, 1344, 1350, 1350, 1366, 1382, 1386, 1395, 1398, 1401, 1412, 1430, 1450, 1476, 1481, 1483, 1489, 1492, 1496, 1499, 1501, 1512, 1525, 1691, 2984, 3008, 3013, 3022, 3022, 3030, 3044, 3046, 3055, 3059, 3066, 3072, 3078, 3079, 3095, 3096, 3232, 3254, 3491, 3578
Zero-point energy: 205.8 kcal/mol
Entropy at 298.15 K (vibrations below 60 cm^-1 counted as 60): 519.6 J/(mol K)
Rotational constants (GHz): 0.696, 0.253, 0.212

38
C13H20N4S
S 3.31 -2.12 -3.44
H -2.24 2.21 1.48
H -0.59 -2.39 0.37
H 1.12 -3.20 -3.69
H -2.50 -0.25 2.72
H 1.10 1.49 -1.00
C -0.67 0.64 2.74
H -1.02 1.53 3.26
H -0.13 -0.91 -1.48
H 0.34 1.65 1.18
H 3.18 -1.09 0.72
H -0.14 -1.95 2.79
H 0.61 0.85 -2.56
C 2.21 -1.04 0.21
H -1.80 -2.49 2.58
H 0.31 0.38 3.15
N 1.33 -2.26 -1.82
C -0.82 2.20 -1.71
C -0.12 -0.30 0.45
N 1.26 -0.57 0.91
H -2.20 3.39 -0.58
H -1.98 -1.32 0.43
H -1.65 1.76 -2.27
N -0.33 -0.08 -0.96
H -0.58 3.39 0.06
C -0.51 0.97 1.25
C 0.24 1.12 -1.56
C -1.34 2.75 -0.38
H -2.44 0.99 0.23
C -0.99 -1.50 0.85
C 2.31 -1.53 -1.19
C -1.11 -1.68 2.36
H -0.43 3.03 -2.30
C 3.46 -1.38 -1.91
C 1.73 -2.62 -3.01
H 4.37 -0.87 -1.62
C -1.73 1.70 0.66
N -1.56 -0.47 3.04